Reaction energies, calculated (gas phase, 298.15 K, ±0.03 eV)

reaction: reaction enthalpy (eV)
CS(=O)(=O)N1CC([N+](=O)[O-])CC1=O + ClCl -> CS(=O)(=O)N1CC([N+](=O)[O-])C(Cl)C1=O + Cl: -1.028
CS(=O)(=O)N1CC([N+](=O)[O-])CC1=O + 3 [H][H] -> CS(=O)(=O)N1CC(N)CC1=O + 2 O: -4.643
CS(=O)(=O)N1CC([N+](=O)[O-])CC1=O + ClCl -> CS(=O)(=O)N1C(=O)CC([N+](=O)[O-])C1Cl + Cl: -1.223
COC(=O)CS(=O)(=O)NCBr + C -> CCS(=O)(=O)NCBr + COC=O: 0.284
COC(=O)CS(=O)(=O)NCBr + ClCl -> O=C(CS(=O)(=O)NCBr)OCCl + Cl: -0.983
COC(=O)CS(=O)(=O)NCBr + O -> CO + O=C(O)CS(=O)(=O)NCBr: 0.254
COC(=O)CS(=O)(=O)NCBr + ClCl -> COC(=O)C(Cl)S(=O)(=O)NCBr + Cl: -0.806
COC(=O)CS(=O)(=O)NCBr + C -> COC(C)=O + CS(=O)(=O)NCBr: 0.039
COC(=O)CS(=O)(=O)NCBr + N -> COC(=O)CS(=O)(=O)NCN + Br: 0.114
COC(=O)CS(=O)(=O)NCBr + Cl -> COC(=O)CS(=O)(=O)NCCl + Br: 0.087